Computed proton affinities (isolated molecules, 298.15 K, ±2 kJ/mol)

C=CCC=CCOCC=C

ion formed: atom, proton affinity (kJ/mol)
- C=CCC=CC[OH+]CC=C: O, 861

CC(=O)Nc1ccc(N)c2nn[nH]c12

- CC(=O)Nc1ccc(N)c2[nH+]n[nH]c12: N, 942
- CC(=O)Nc1ccc(N)c2n[nH+][nH]c12: N, 913
- CC(=O)Nc1ccc([NH3+])c2nn[nH]c12: N, 893
- CC(=[OH+])Nc1ccc(N)c2nn[nH]c12: O, 869

O=Cc1c[nH]c(C(=O)O)n1

- O=Cc1c[nH]c(C(=O)O)[nH+]1: N, 891
- O=C(O)c1nc(C=[OH+])c[nH]1: O, 848
- O=Cc1c[nH]c(C(O)=[OH+])n1: O, 806
- O=Cc1c[nH]c(C(=O)[OH2+])n1: O, 720

COC(=O)c1nc(C(C)=O)co1

- COC(=O)c1[nH+]c(C(C)=O)co1: N, 881
- COC(=O)c1nc(C(C)=[OH+])co1: O, 848
- COC(=[OH+])c1nc(C(C)=O)co1: O, 821
- C[OH+]C(=O)c1nc(C(C)=O)co1: O, 742

C=CC1CCCN1C#Cc1ccncc1

- C=CC1CCCN1C#Cc1cc[nH+]cc1: N, 1006
- C=CC1CCC[NH+]1C#Cc1ccncc1: N, 887

CC(C)CC(C)(O)C#N

- CC(C)CC(C)(O)C#[NH+]: N, 806
- CC(C)CC(C)([OH2+])C#N: O, 763

CN=NCS

- CN=NC[SH2+]: S, 776

COC(=O)c1ccncc1C(=O)O

- COC(=O)c1cc[nH+]cc1C(=O)O: N, 907
- COC(=[OH+])c1ccncc1C(=O)O: O, 886

CON1CCC(C(C)(C)C)CC1

- CO[NH+]1CCC(C(C)(C)C)CC1: N, 946
- C[OH+]N1CCC(C(C)(C)C)CC1: O, 825

CC(=O)Oc1csc(N(C)C)n1

- CC(=O)Oc1csc(N(C)C)[nH+]1: N, 961
- CC(=O)Oc1csc([NH+](C)C)n1: N, 890